Isomers (calculated, gas phase, 298.15 K)

**C6H9FO3 (±0.8 kJ/mol)**

| isomer | enthalpy above the lowest of these (kJ/mol) |
| --- | --- |
| O=C(O)CCO/C=C/CF | 0.0 |
| O=C(O)CCO/C=C\CF | 8.5 |

**C11H14O (±0.9 kJ/mol)**

| isomer | enthalpy above the lowest of these (kJ/mol) |
| --- | --- |
| CC[C@H]1O[C@@H]1Cc1ccccc1 | 0.0 |
| CC[C@H]1O[C@H]1Cc1ccccc1 | 5.1 |

**C6H13NO (±0.8 kJ/mol)**

| isomer | enthalpy above the lowest of these (kJ/mol) |
| --- | --- |
| NC[C@H]1CCC[C@@H]1O | 0.0 |
| NC[C@H]1CCC[C@H]1O | 2.3 |

**C9H16O3 (±0.9 kJ/mol)**

| isomer | enthalpy above the lowest of these (kJ/mol) |
| --- | --- |
| CO[C@H]1C[C@H](C(C)(C)C)C(=O)O1 | 0.0 |
| CO[C@H]1C[C@@H](C(C)(C)C)C(=O)O1 | 5.8 |

**C13H17N3Si (±3 kJ/mol)**

| isomer | enthalpy above the lowest of these (kJ/mol) |
| --- | --- |
| C[Si](C)(C)c1ccnc(-c2ccc(N)cc2)n1 | 0.0 |
| C[Si](C)(C)c1cncnc1Nc1ccccc1 | 10.7 |
| C[Si](C)(C)c1cnc(/C=C/c2ccncc2)[nH]1 | 50.4 |

**C8H16O3SSi (±1 kJ/mol)**

| isomer | enthalpy above the lowest of these (kJ/mol) |
| --- | --- |
| C[S@](=O)[C@@H]1COC(=O)[C@H]1[Si](C)(C)C | 0.0 |
| C[S@](=O)[C@H]1COC(=O)[C@@H]1[Si](C)(C)C | 0.7 |
| C[S@](=O)[C@H]1COC(=O)[C@H]1[Si](C)(C)C | 11.4 |
| C[S@](=O)[C@@H]1COC(=O)[C@@H]1[Si](C)(C)C | 12.2 |